Relaxed molecules, calculated positions (Å). Atoms in no particular order

21
C6H11NO2S
H 0.972 -2.013 0.853
H -0.750 4.148 0.084
N 0.487 0.714 1.663
H 1.063 -0.182 -1.608
O 0.135 2.229 -1.897
H 1.594 -2.453 -0.726
H -0.720 -2.120 -1.723
C 0.862 -1.826 -0.216
H -1.679 2.628 0.192
C 0.294 0.605 0.194
C -1.486 -2.615 0.156
C 1.192 -0.364 -0.539
H 2.232 -0.152 -0.288
H -0.519 3.064 1.491
O 1.553 0.292 2.048
S 0.575 2.303 -0.488
C -0.517 -2.207 -0.660
H -1.319 -2.708 1.222
H -0.769 0.411 0.037
H -2.466 -2.874 -0.218
C -0.736 3.116 0.425

Bonds of each atom but hydrogen, with their lengths:
N3: C10 1.486, O15 1.209
O5: S16 1.478
C8: H1 1.091, H6 1.090, C12 1.533, C17 1.498
C10: N3 1.486, C12 1.511, S16 1.851, H19 1.092
C11: C17 1.331, H18 1.083, H20 1.080
C12: H4 1.092, C8 1.533, C10 1.511, H13 1.091
O15: N3 1.209
S16: O5 1.478, C10 1.851, C21 1.793
C17: H7 1.086, C8 1.498, C11 1.331
C21: H2 1.087, H9 1.087, H14 1.089, S16 1.793

Double bonds: N3=O15, O5=S16, C11=C17

SMILES: C=CCC[C@@H](N=O)[S@](C)=O

Atoms in the order of the SMILES: C11, C17, C8, C12, C10, N3, O15, S16, C21, O5

18
C6H9NO2
H -1.051 2.342 1.781
C 1.210 -1.394 -3.141
C 0.696 -0.656 -0.763
C 0.357 -0.010 1.570
C -1.382 1.421 2.274
C 0.316 -0.630 -2.204
H 1.244 -2.444 -2.845
H 1.575 -1.222 -0.474
H -1.341 1.732 4.158
H 2.228 -1.008 -3.075
C -0.020 0.005 0.158
H -0.887 0.564 -0.171
H -2.117 0.924 1.641
H 1.234 -0.602 1.821
N -0.219 0.599 2.531
O -0.661 -0.023 -2.588
H 0.846 -1.307 -4.159
O -2.027 1.708 3.487

Bonds of each atom but hydrogen, with their lengths:
C2: C6 1.504, H7 1.091, H10 1.091, H17 1.085
C3: C6 1.490, H8 1.085, C11 1.341
C4: C11 1.462, H14 1.087, N15 1.275
C5: H1 1.096, H13 1.090, N15 1.447, O18 1.403
C6: C2 1.504, C3 1.490, O16 1.213
C11: C3 1.341, C4 1.462, H12 1.083
N15: C4 1.275, C5 1.447
O16: C6 1.213
O18: C5 1.403, H9 0.960

Double bonds: C3=C11, C4=N15, C6=O16

SMILES: CC(=O)/C=C/C=N\CO

Atoms in the order of the SMILES: C2, C6, O16, C3, C11, C4, N15, C5, O18

19
C8H8O2S
C -0.121 -1.437 0.556
H 0.049 0.436 -1.495
C 0.004 -0.001 0.584
H -0.404 -4.756 -0.580
C 0.080 0.816 -0.481
C -0.321 -3.632 1.310
C -0.203 -2.263 1.652
C 0.202 2.270 -0.298
H -0.178 -1.885 2.664
C 0.266 3.115 -1.549
O 0.251 2.812 0.792
C -0.327 -3.825 -0.043
H -0.399 -4.434 2.027
H 0.040 0.455 1.567
S -0.190 -2.354 -0.903
H 0.389 4.513 -0.275
O 0.384 4.472 -1.241
H -0.639 2.924 -2.137
H 1.117 2.775 -2.149

Bonds of each atom but hydrogen, with their lengths:
C1: C3 1.442, C7 1.375, S15 1.725
C3: C1 1.442, C5 1.344, H14 1.084
C5: H2 1.083, C3 1.344, C8 1.471
C6: C7 1.416, C12 1.367, H13 1.079
C7: C1 1.375, C6 1.416, H9 1.081
C8: C5 1.471, C10 1.511, O11 1.218
C10: C8 1.511, O17 1.397, H18 1.096, H19 1.095
O11: C8 1.218
C12: H4 1.078, C6 1.367, S15 1.709
S15: C1 1.725, C12 1.709
O17: C10 1.397, H16 0.967

Double bonds: C3=C5, C8=O11
Aromatic bonds: C1:C7, C1:S15, C6:C7, C6:C12, C12:S15

SMILES: O=C(/C=C/c1cccs1)CO

Atoms in the order of the SMILES: O11, C8, C5, C3, C1, C7, C6, C12, S15, C10, O17